A relaxed molecule, calculated positions (Å). Atoms in no particular order

atom  x (Å)   y (Å)   z (Å)
C1    -1.298  3.863   -3.272
N2    -0.812  -1.435  2.340
C3    -2.025  2.505   -1.368
H4    0.942   2.444   -3.019
N5    -1.500  4.690   -4.057
C6    -0.280  -0.191  0.568
O7    -1.242  -0.433  1.480
C8    0.382   -1.771  1.920
H9    1.857   -3.790  0.764
H10   -2.533  1.254   0.295
H11   1.384   0.684   -1.349
C12   0.430   1.190   -1.356
C13   1.873   -3.838  1.845
C14   0.187   2.178   -2.294
H15   1.717   -1.062  0.266
O16   2.550   -2.758  2.488
C17   -1.777  1.515   -0.430
H18   0.762   -3.094  3.596
C19   1.129   -2.836  2.611
C20   -0.549  0.850   -0.417
C21   0.782   -1.010  0.792
H22   -2.974  3.021   -1.380
H23   2.045   -4.812  2.283
C24   -1.044  2.838   -2.301

Bonds of each atom but hydrogen, with their lengths:
C1: N5 1.158, C24 1.435
N2: O7 1.389, C8 1.310
C3: C17 1.386, H22 1.080, C24 1.394
N5: C1 1.158
C6: O7 1.347, C20 1.458, C21 1.360
O7: N2 1.389, C6 1.347
C8: N2 1.310, C19 1.473, C21 1.418
C12: H11 1.080, C14 1.384, C20 1.398
C13: H9 1.082, O16 1.428, C19 1.464, H23 1.082
C14: H4 1.080, C12 1.384, C24 1.397
O16: C13 1.428, C19 1.428
C17: C3 1.386, H10 1.079, C20 1.397
C19: C8 1.473, C13 1.464, O16 1.428, H18 1.082
C20: C6 1.458, C12 1.398, C17 1.397
C21: C6 1.360, C8 1.418, H15 1.074
C24: C1 1.435, C3 1.394, C14 1.397

Triple bond: C1#N5
Aromatic bonds: N2:O7, N2:C8, C3:C17, C3:C24, C6:O7, C6:C21, C8:C21, C12:C14, C12:C20, C14:C24, C17:C20

SMILES: N#Cc1ccc(-c2cc([C@H]3CO3)no2)cc1

Atoms in the order of the SMILES: N5, C1, C24, C3, C17, C20, C6, C21, C8, C19, C13, O16, N2, O7, C12, C14